# Electron affinities of radicals (computed, gas phase, 298.15 K, from a machine-learned potential, ±2 kJ/mol)

radical,anion,electron affinity (kJ/mol)
[CH2]S(=O)(=O)c1ccc(OC)cc1,[CH2-]S(=O)(=O)c1ccc(OC)cc1,219